## Reaction enthalpies from bond strengths, calculated (gas phase, 298.15 K, bond dissociation enthalpies in kcal/mol, ±0.5 kcal/mol)

NCC1CNCNC1 + Cl (hydrogen chloride) -> NCl + CC1CNCNC1; broken N-C in NCC1CNCNC1 84.6, Cl-H in Cl (hydrogen chloride) 103.0; formed N-Cl in NCl 61.3, C-H in CC1CNCNC1 101.2; ΔH 187.6 - 162.5 = 25.1 kcal/mol